Distorted molecules: calculated positions (Å), relaxed positions (Å), forces (eV/Å, ±0.009) and work on the way back, half of force times distance (eV); atoms in the order of the SMILES, hydrogens last

C[C@H](C[C@H]1CO1)OC(=O)C[S@@](C)=O:

atom x y z x0 y0 z0 Fx Fy Fz work
C1 1.59 0.86 -1.13 1.59 0.86 -1.13 0.01 -0.03 0.02 0.00
C2 0.17 0.97 -0.63 0.17 0.97 -0.63 -0.01 0.00 -0.03 0.00
C3 -0.12 2.32 0.01 -0.12 2.32 0.01 -0.02 0.01 -0.01 0.00
C4 -1.55 2.44 0.45 -1.55 2.44 0.45 0.02 -0.02 -0.01 0.00
C5 -2.30 3.68 0.27 -2.30 3.68 0.27 0.00 0.01 -0.02 0.00
O6 -2.50 2.58 -0.62 -2.50 2.58 -0.62 0.00 0.02 0.02 0.00
O7 -0.04 -0.01 0.42 -0.04 -0.01 0.42 -0.08 -0.11 0.05 0.00
C8 -0.28 -1.26 0.01 -0.28 -1.26 0.01 0.37 0.07 -0.22 0.00
O9 -0.41 -1.60 -1.13 -0.41 -1.60 -1.13 -0.05 -0.02 0.12 0.00
C10 -0.31 -2.20 1.18 -0.31 -2.20 1.18 -0.57 -0.34 0.16 0.00
S11 1.20 -3.16 1.36 1.30 -3.06 1.33 3.80 3.80 -1.09 0.40
C12 1.14 -4.11 -0.12 1.14 -4.11 -0.12 -0.49 -0.61 -0.20 0.00
O13 2.34 -2.05 1.01 2.34 -2.05 1.01 -2.67 -2.81 1.23 0.00
H14 1.78 -0.13 -1.54 1.78 -0.13 -1.54 0.00 0.00 0.00 0.00
H15 2.30 1.03 -0.31 2.30 1.03 -0.31 0.00 -0.01 0.00 0.00
H16 1.77 1.60 -1.91 1.77 1.60 -1.91 -0.01 0.02 -0.02 0.00
H17 -0.54 0.77 -1.43 -0.54 0.77 -1.43 0.00 0.01 0.01 0.00
H18 0.09 3.09 -0.73 0.09 3.09 -0.73 0.00 0.00 0.01 0.00
H19 0.54 2.46 0.86 0.54 2.46 0.86 0.01 0.00 0.01 0.00
H20 -1.87 1.76 1.23 -1.87 1.76 1.23 0.00 0.00 -0.01 0.00
H21 -3.13 3.91 0.92 -3.13 3.91 0.92 0.00 0.00 0.01 0.00
H22 -1.80 4.54 -0.17 -1.80 4.54 -0.17 -0.01 -0.01 0.00 0.00
H23 -0.45 -1.67 2.12 -0.45 -1.67 2.12 0.03 -0.05 0.00 0.00
H24 -1.08 -2.96 1.05 -1.08 -2.96 1.05 -0.33 0.16 -0.01 0.00
H25 2.08 -4.64 -0.20 2.08 -4.64 -0.20 0.00 0.05 0.12 0.00
H26 0.95 -3.50 -1.00 0.95 -3.50 -1.00 0.01 0.11 0.15 0.00
H27 0.33 -4.82 0.05 0.33 -4.82 0.05 -0.02 -0.24 -0.32 0.00

Sum of the work: 0.40 eV. Energy above the relaxed shape: 0.47 eV

F[C@H](CC1CCC1)[C@H]1CO1:

atom x y z x0 y0 z0 Fx Fy Fz work
F1 0.31 1.24 1.84 0.21 1.17 1.81 -0.74 -0.29 0.28 0.04
C2 0.92 0.55 0.81 0.95 0.55 0.81 2.23 -0.17 -0.80 0.03
C3 0.13 -0.67 0.26 0.13 -0.59 0.24 -1.94 4.51 0.25 0.18
C4 -1.21 -0.14 -0.43 -1.15 -0.12 -0.41 4.49 -1.86 -0.35 0.11
C5 -1.98 -1.14 -1.20 -2.00 -1.14 -1.20 -2.71 -2.16 -0.30 0.03
C6 -2.30 -0.01 -2.21 -2.30 -0.03 -2.23 -0.39 -1.40 -1.82 0.03
C7 -1.06 0.68 -1.72 -1.05 0.72 -1.71 -0.38 -1.75 0.80 -0.03
C8 2.33 0.10 1.33 2.26 0.08 1.37 -3.31 0.16 2.50 0.16
C9 2.73 0.55 2.68 2.74 0.49 2.68 3.15 -3.29 -1.39 0.11
O10 2.19 -0.85 2.44 2.20 -0.82 2.47 0.57 2.06 -0.30 0.03
H11 1.13 1.35 0.05 1.14 1.31 0.04 -0.41 -0.89 0.16 0.01
H12 0.78 -1.07 -0.44 0.75 -1.11 -0.50 1.06 -1.27 -1.52 0.06
H13 -0.09 -1.30 1.06 -0.07 -1.29 1.05 -0.18 -1.18 1.10 -0.01
H14 -1.75 0.36 0.27 -1.76 0.41 0.31 -1.74 1.42 2.00 0.08
H15 -1.37 -1.95 -1.67 -1.37 -1.92 -1.62 -0.33 0.73 0.47 0.02
H16 -2.90 -1.65 -0.68 -2.84 -1.60 -0.68 1.69 0.81 -0.84 0.07
H17 -2.27 -0.31 -3.30 -2.32 -0.31 -3.28 -0.43 0.40 1.03 0.02
H18 -3.25 0.47 -1.95 -3.21 0.51 -1.99 0.45 0.11 -0.21 0.02
H19 -1.06 1.69 -1.65 -1.09 1.80 -1.64 -0.26 3.62 0.44 0.21
H20 -0.17 0.45 -2.24 -0.16 0.44 -2.28 0.86 -0.80 -0.76 0.02
H21 3.01 -0.25 0.63 2.99 -0.19 0.61 1.30 -0.18 -1.34 0.00
H22 2.10 1.13 3.28 2.13 1.14 3.28 -0.55 0.82 0.57 0.00
H23 3.88 0.46 2.86 3.81 0.51 2.88 -2.42 0.63 0.01 0.10

Sum of the work: 1.29 eV. Energy above the relaxed shape: 1.33 eV